## Proton affinities, calculated (gas phase, 298.15 K, ±0.02 eV)

### CC(=O)Oc1cccc(NCCO)c1

| ion formed | atom | proton affinity (eV) |
| --- | --- | --- |
| CC(=O)Oc1cccc([NH2+]CCO)c1 | N | 9.800 |
| CC(=[OH+])Oc1cccc(NCCO)c1 | O | 9.168 |
| CC(=O)Oc1cccc(NCC[OH2+])c1 | O | 9.102 |
| CC(=O)[OH+]c1cccc(NCCO)c1 | O | 8.204 |

### COCC#CCS

| ion formed | atom | proton affinity (eV) |
| --- | --- | --- |
| C[OH+]CC#CCS | O | 8.368 |
| COCC#CC[SH2+] | S | 8.096 |

### CC(=O)Oc1ccc2cccc(S(C)(=O)=O)c2c1

| ion formed | atom | proton affinity (eV) |
| --- | --- | --- |
| CC(=O)Oc1ccc2cccc(S(C)(=O)=[OH+])c2c1 | O | 8.850 |
| CC(=[OH+])Oc1ccc2cccc(S(C)(=O)=O)c2c1 | O | 8.748 |

### NCCNS(=O)(=O)c1ccccc1

| ion formed | atom | proton affinity (eV) |
| --- | --- | --- |
| [NH3+]CCNS(=O)(=O)c1ccccc1 | N | 9.832 |

### FC(F)(F)OC1CCC(c2ccc(Cl)cc2)C1

| ion formed | atom | proton affinity (eV) |
| --- | --- | --- |
| FC(F)(F)[OH+]C1CCC(c2ccc(Cl)cc2)C1 | O | 7.411 |

### COC(=O)C(C)(C)CS(C)(=O)=O

| ion formed | atom | proton affinity (eV) |
| --- | --- | --- |
| COC(=[OH+])C(C)(C)CS(C)(=O)=O | O | 9.182 |

### N#CCC(O)S

| ion formed | atom | proton affinity (eV) |
| --- | --- | --- |
| [NH+]#CCC(O)S | N | 8.198 |
| N#CCC(O)[SH2+] | S | 7.810 |
| N#CCC([OH2+])S | O | 7.657 |

### CPc1cccs1

| ion formed | atom | proton affinity (eV) |
| --- | --- | --- |
| C[PH2+]c1cccs1 | P | 9.385 |

### Fc1nnnn1C(F)F

| ion formed | atom | proton affinity (eV) |
| --- | --- | --- |
| Fc1n[nH+]nn1C(F)F | N | 8.250 |
| Fc1[nH+]nnn1C(F)F | N | 8.214 |
| Fc1nn[nH+]n1C(F)F | N | 7.628 |

### C=CC=C(C=O)C1CO1

| ion formed | atom | proton affinity (eV) |
| --- | --- | --- |
| C=CC=C(C=[OH+])C1CO1 | O | 9.109 |

### CS(=O)(=O)C1CCCC1=O

| ion formed | atom | proton affinity (eV) |
| --- | --- | --- |
| CS(=O)(=[OH+])C1CCCC1=O | O | 8.681 |
| CS(=O)(=O)C1CCCC1=[OH+] | O | 8.655 |